# Isomers, calculated (gas phase, 298.15 K)

## C7H14BrN (±0.008 eV)

isomer: ΔH relative to the lowest isomer listed (eV)
- CC(C)[C@@H]1CCN[C@H]1Br: 0.047
- CC(C)[C@@H]1CCN[C@@H]1Br: 0.000

## C6H8N4O2 (±0.02 eV)

- CN[C@@H]1Nc2nnoc2[C@H]1C=O: 3.258
- CNc1cnc([N+](=O)[O-])c(C)n1: 2.973
- C=CN(C)c1noc(C(N)=O)n1: 1.385
- C=Cn1nnc(NC(C)=O)c1O: 1.082
- CCOC(=O)Nc1cncnn1: 0.665
- CC(=O)Nc1nncn1C(C)=O: 0.000

## C15H23N3S (±0.013 eV)

- CN(C)c1ccncc1CCC[C@@H]1N[C@@H]2CSC[C@@H]12: 0.808
- CN(C)c1ccncc1CCC[C@@H]1N[C@@H]2CSC[C@H]12: 0.119
- CN(C)c1ccncc1CCC[C@@H]1N[C@H]2CSC[C@@H]12: 0.000

## C10H11N3 (±0.01 eV)

- C/N=C(/C#N)Cc1ccc(N)cc1: 0.168
- C/N=C(\C#N)Cc1ccc(N)cc1: 0.000